Bonds broken and formed, computed (isolated molecules, 298.15 K, bond dissociation enthalpies in kJ/mol, ±2 kJ/mol)

CC(=O)NC(C(=O)O)c1ccccc1 + ClCl -> CC(=O)NC(C(=O)O)c1ccc(Cl)cc1 + Cl
Broken: C-H in CC(=O)NC(C(=O)O)c1ccccc1 472, Cl-Cl in ClCl 242
Formed: C-Cl in CC(=O)NC(C(=O)O)c1ccc(Cl)cc1 406, H-Cl in Cl 431
ΔH = 714 - 837 = -123 kJ/mol

C#CCOC1CC1 + [H][H] -> C1CC1 + C#CCO
Broken: C-O in C#CCOC1CC1 400, H-H in [H][H] 435
Formed: C-H in C1CC1 455, O-H in C#CCO 445
ΔH = 835 - 900 = -65 kJ/mol

CS(=O)C#CCC(N)=O + N -> CS(N)=O + C#CCC(N)=O
Broken: S-C in CS(=O)C#CCC(N)=O 343, N-H in N 449
Formed: S-N in CS(N)=O 248, C-H in C#CCC(N)=O 559
ΔH = 792 - 807 = -15 kJ/mol

COC(=O)CC(O)(O)c1ccc([N+](=O)[O-])cc1 + ClCl -> COC(=O)CC(O)(O)Cl + O=[N+]([O-])c1ccc(Cl)cc1
Broken: C-C in COC(=O)CC(O)(O)c1ccc([N+](=O)[O-])cc1 420, Cl-Cl in ClCl 242
Formed: C-Cl in COC(=O)CC(O)(O)Cl 344, C-Cl in O=[N+]([O-])c1ccc(Cl)cc1 404
ΔH = 662 - 748 = -86 kJ/mol

ClC=COc1ccccc1 + [H][H] -> Oc1ccccc1 + C=CCl
Broken: O-C in ClC=COc1ccccc1 329, H-H in [H][H] 435
Formed: O-H in Oc1ccccc1 367, C-H in C=CCl 469
ΔH = 764 - 836 = -72 kJ/mol